Computed forces (±0.00018 hartree/bohr), one bond to hydrogen stretched or pressed. Atoms in the order of the SMILES, hydrogens last

molecule                          bond    relaxed length (bohr)  length (bohr)  force on H, away from its neighbour (hartree/bohr)  energy above the relaxed shape (hartree)
C=C[C@H](OC)OC/C=C\CCO            C7–H20  2.060                  2.266          -0.0509                                             0.0058
C=C[C@H](CN)C[C@@H](C=C)c1ccncc1  C7–H26  2.065                  1.901          0.0703                                              0.0053
CC(C)(C)/C=C/C=C/S(C)(=O)=O       C1–H14  2.061                  2.678          -0.0869                                             0.0363